## Calculated bond dissociation enthalpy by substituent (isolated molecules, 298.15 K, machine-learned potential, ±2 kJ/mol)

substituent: molecule, product, bond dissociation enthalpy (kJ/mol)
- aminomethyl: NCc1ccc(C=O)cc1, NCc1[c]cc(C=O)cc1 + [H], 472
- hydroperoxy: O=Cc1ccc(OO)cc1, O=Cc1c[c]c(OO)cc1 + [H], 479
- trifluoromethyl: O=Cc1ccc(C(F)(F)F)cc1, O=Cc1c[c]c(C(F)(F)F)cc1 + [H], 479
- phosphonooxy: O=Cc1ccc(OP(=O)(O)O)cc1, O=Cc1c[c]c(OP(=O)(O)O)cc1 + [H], 481
- carbamoyl: NC(=O)c1ccc(C=O)cc1, NC(=O)c1[c]cc(C=O)cc1 + [H], 483

- dimethylamino: C=Cc1ncccc1N(C)C, C=Cc1nc[c]cc1N(C)C + [H], 471
- amino: C=Cc1ncccc1N, C=Cc1nc[c]cc1N + [H], 473
- cyclopropyl: C=Cc1ncccc1C1CC1, C=Cc1nc[c]cc1C1CC1 + [H], 474
- acetoxy: C=Cc1ncccc1OC(C)=O, C=Cc1nc[c]cc1OC(C)=O + [H], 475
- H: C=Cc1ccccn1, C=Cc1cc[c]cn1 + [H], 475

- nitro: O=[N+]([O-])C(Cl)CCOC(F)(F)F, O=[N+]([O-])[CH]CCOC(F)(F)F + [Cl], 321
- methylthio: CSC(Cl)CCOC(F)(F)F, CS[CH]CCOC(F)(F)F + [Cl], 325
- dimethylamino: CN(C)C(Cl)CCOC(F)(F)F, CN(C)[CH]CCOC(F)(F)F + [Cl], 349
- chloromethyl: FC(F)(F)OCCC(Cl)CCl, FC(F)(F)OCC[CH]CCl + [Cl], 349
- cyclobutyl: FC(F)(F)OCCC(Cl)C1CCC1, FC(F)(F)OCC[CH]C1CCC1 + [Cl], 360